# Conformers (computed, isolated molecules, atoms numbered as in the SMILES, hydrogens last, ±0.004 eV)

## CN(CC=O)C(=O)CCO

| conformer | shape | relative energy (eV) |
| --- | --- | --- |
| 1 | C1-N2-C3-C4 -76°; N2-C3-C4-O5 2°; C1-N2-C6-O7 168°; N2-C6-C8-C9 179°; C6-C8-C9-O10 63°; hydrogen bond O10-H···O7 2.08 Å | 0.000 |
| 2 | C1-N2-C3-C4 85°; N2-C3-C4-O5 -1°; C1-N2-C6-O7 -169°; N2-C6-C8-C9 -101°; C6-C8-C9-O10 64°; hydrogen bond O10-H···O5 2.03 Å | 0.030 |
| 3 | C1-N2-C3-C4 82°; N2-C3-C4-O5 7°; C1-N2-C6-O7 9°; N2-C6-C8-C9 179°; C6-C8-C9-O10 63°; hydrogen bond O10-H···O7 2.08 Å | 0.058 |
| 4 | C1-N2-C3-C4 85°; N2-C3-C4-O5 -147°; C1-N2-C6-O7 -174°; N2-C6-C8-C9 -179°; C6-C8-C9-O10 -63°; hydrogen bond O10-H···O7 2.10 Å | 0.070 |
| 5 | C1-N2-C3-C4 79°; N2-C3-C4-O5 -155°; C1-N2-C6-O7 3°; N2-C6-C8-C9 180°; C6-C8-C9-O10 -62°; hydrogen bond O10-H···O7 2.09 Å | 0.107 |

## CN(CC=O)C(=O)CCc1ccccc1

| conformer | shape | relative energy (eV) |
| --- | --- | --- |
| 1 | C1-N2-C3-C4 -81°; N2-C3-C4-O5 4°; C1-N2-C6-O7 162°; N2-C6-C8-C9 107°; C6-C8-C9-C10 -71° | 0.000 |
| 2 | C1-N2-C3-C4 -74°; N2-C3-C4-O5 137°; C1-N2-C6-O7 170°; N2-C6-C8-C9 115°; C6-C8-C9-C10 -65° | 0.025 |
| 3 | C1-N2-C3-C4 76°; N2-C3-C4-O5 -2°; C1-N2-C6-O7 -167°; N2-C6-C8-C9 178°; C6-C8-C9-C10 -180° | 0.028 |
| 4 | C1-N2-C3-C4 82°; N2-C3-C4-O5 -133°; C1-N2-C6-O7 -178°; N2-C6-C8-C9 160°; C6-C8-C9-C10 -75° | 0.077 |
| 5 | C1-N2-C3-C4 -80°; N2-C3-C4-O5 -6°; C1-N2-C6-O7 -10°; N2-C6-C8-C9 178°; C6-C8-C9-C10 180° | 0.086 |

## CN(CC=O)C(=O)COc1ccccc1

| conformer | shape | relative energy (eV) |
| --- | --- | --- |
| 1 | C1-N2-C3-C4 79°; N2-C3-C4-O5 -4°; C1-N2-C6-O7 -163°; N2-C6-C8-O9 48°; C6-C8-O9-C10 69° | 0.000 |
| 2 | C1-N2-C3-C4 81°; N2-C3-C4-O5 -5°; C1-N2-C6-O7 -165°; N2-C6-C8-O9 43°; C6-C8-O9-C10 65° | 0.000 |
| 3 | C1-N2-C3-C4 84°; N2-C3-C4-O5 -172°; C1-N2-C6-O7 4°; N2-C6-C8-O9 47°; C6-C8-O9-C10 71° | 0.016 |
| 4 | C1-N2-C3-C4 79°; N2-C3-C4-O5 -147°; C1-N2-C6-O7 178°; N2-C6-C8-O9 -47°; C6-C8-O9-C10 -61° | 0.037 |
| 5 | C1-N2-C3-C4 84°; N2-C3-C4-O5 -141°; C1-N2-C6-O7 -171°; N2-C6-C8-O9 43°; C6-C8-O9-C10 65° | 0.044 |

## CN(CC=O)C(=O)C[Si](C)(C)C

| conformer | shape | relative energy (eV) |
| --- | --- | --- |
| 1 | C1-N2-C3-C4 -82°; N2-C3-C4-O5 4°; C1-N2-C6-O7 167°; N2-C6-C8-Si9 98°; C6-C8-Si9-C10 175° | 0.000 |
| 2 | C1-N2-C3-C4 73°; N2-C3-C4-O5 -1°; C1-N2-C6-O7 -167°; N2-C6-C8-Si9 90°; C6-C8-Si9-C10 -70° | 0.037 |
| 3 | C1-N2-C3-C4 81°; N2-C3-C4-O5 -130°; C1-N2-C6-O7 179°; N2-C6-C8-Si9 -98°; C6-C8-Si9-C10 56° | 0.079 |
| 4 | C1-N2-C3-C4 -86°; N2-C3-C4-O5 136°; C1-N2-C6-O7 177°; N2-C6-C8-Si9 95°; C6-C8-Si9-C10 57° | 0.081 |
| 5 | C1-N2-C3-C4 78°; N2-C3-C4-O5 -139°; C1-N2-C6-O7 -173°; N2-C6-C8-Si9 90°; C6-C8-Si9-C10 179° | 0.088 |

## CN(CCC#N)C(=O)CC(F)(F)F

| conformer | shape | relative energy (eV) |
| --- | --- | --- |
| 1 | C1-N2-C3-C4 106°; N2-C3-C4-C5 -58°; C1-N2-C7-O8 180°; N2-C7-C9-C10 85°; C7-C9-C10-F11 -64° | 0.000 |
| 2 | C1-N2-C3-C4 101°; N2-C3-C4-C5 -62°; C1-N2-C7-O8 -177°; N2-C7-C9-C10 -87°; C7-C9-C10-F11 -57° | 0.016 |
| 3 | C1-N2-C3-C4 104°; N2-C3-C4-C5 -59°; C1-N2-C7-O8 -179°; N2-C7-C9-C10 176°; C7-C9-C10-F11 62° | 0.037 |
| 4 | C1-N2-C3-C4 93°; N2-C3-C4-C5 -175°; C1-N2-C7-O8 -172°; N2-C7-C9-C10 -90°; C7-C9-C10-F11 -180° | 0.064 |
| 5 | C1-N2-C3-C4 98°; N2-C3-C4-C5 -175°; C1-N2-C7-O8 -175°; N2-C7-C9-C10 82°; C7-C9-C10-F11 55° | 0.078 |

## CN(CCC#N)C(=O)COC(F)(F)F

| conformer | shape | relative energy (eV) |
| --- | --- | --- |
| 1 | C1-N2-C3-C4 103°; N2-C3-C4-C5 -59°; C1-N2-C7-O8 -175°; N2-C7-C9-O10 48°; C7-C9-O10-C11 77° | 0.000 |
| 2 | C1-N2-C3-C4 -103°; N2-C3-C4-C5 58°; C1-N2-C7-O8 176°; N2-C7-C9-O10 -57°; C7-C9-O10-C11 172° | 0.001 |
| 3 | C1-N2-C3-C4 -102°; N2-C3-C4-C5 62°; C1-N2-C7-O8 -178°; N2-C7-C9-O10 51°; C7-C9-O10-C11 76° | 0.016 |
| 4 | C1-N2-C3-C4 96°; N2-C3-C4-C5 -177°; C1-N2-C7-O8 -178°; N2-C7-C9-O10 -53°; C7-C9-O10-C11 -71° | 0.068 |
| 5 | C1-N2-C3-C4 -96°; N2-C3-C4-C5 176°; C1-N2-C7-O8 172°; N2-C7-C9-O10 -53°; C7-C9-O10-C11 170° | 0.070 |